Computed electron affinities of radicals (isolated molecules, 298.15 K, ±0.6 kcal/mol):

| radical | anion | electron affinity (kcal/mol) |
| --- | --- | --- |
| CC(C)c1cccc2c1[N]C(C(C)(C)C)=C2 | CC(C)c1cccc2cc(C(C)(C)C)[n-]c12 | 58.0 |
| [CH2]S(=O)(=O)c1cc2cccc(C(C)C)c2[nH]1 | [CH2-]S(=O)(=O)c1cc2cccc(C(C)C)c2[nH]1 | 59.3 |
| CCC1=Cc2cccc(-c3ccccc3)c2[N]1 | CCc1cc2cccc(-c3ccccc3)c2[n-]1 | 60.2 |
| CC(C)c1cccc2c1[N]C(Br)=C2 | CC(C)c1cccc2cc(Br)[n-]c12 | 65.3 |
| CC(C)c1cccc2c1[N]C(C=O)=C2 | CC(C)c1cccc2cc(C=O)[n-]c12 | 69.1 |
| CC(C)c1cccc2c1[N]C(C(F)(F)F)=C2 | CC(C)c1cccc2cc(C(F)(F)F)[n-]c12 | 70.2 |
| CC(C)c1cccc2c1[N]C(C#N)=C2 | CC(C)c1cccc2cc(C#N)[n-]c12 | 73.9 |
| CC(C)c1cccc2c1[N]C(S(C)(=O)=O)=C2 | CC(C)c1cccc2cc(S(C)(=O)=O)[n-]c12 | 74.6 |
| CCC1=Cc2cccc(C(=O)O)c2[N]1 | CCc1cc2cccc(C(=O)O)c2[n-]1 | 79.9 |
| CCc1cc2cccc(C([O])=O)c2[nH]1 | CCc1cc2cccc(C(=O)[O-])c2[nH]1 | 88.7 |